Enthalpies of homolysis of CCc1cccc(Cl)c1F, computed (gas phase, 298.15 K, ±0.02 eV)

bond: radicals formed | enthalpy of homolysis (eV)
- C-C: [CH3] + [CH2]c1cccc(Cl)c1F | 3.387
- C-C: [CH2]C + Fc1[c]cccc1Cl | 4.563
- C-Cl: CCc1ccc[c]c1F + [Cl] | 4.192
- C-F: CCc1[c]c(Cl)ccc1 + [F] | 5.452
- C-H: [CH2]Cc1cccc(Cl)c1F + [H] | 4.436
- C-H: C[CH]c1cccc(Cl)c1F + [H] | 3.810
- C-H: CCc1[c]ccc(Cl)c1F + [H] | 4.916
- C-H: CCc1c[c]cc(Cl)c1F + [H] | 4.921
- C-H: CCc1cc[c]c(Cl)c1F + [H] | 4.975